**Conformers, calculated (isolated molecules, atoms numbered as in the SMILES, hydrogens last, machine-learned potential, ±0.4 kJ/mol)**

COC(=O)c1cc(F)c([N+](=O)[O-])nc1C(=O)N(C(N)=O)[C@@H](C)CO

conformer: shape | relative energy (kJ/mol)
- 1: C1-O2-C3-O4 0°; O2-C3-C5-C6 -8°; C7-C9-N10-O11 49°; N13-C14-C15-O16 83°; C14-C15-N17-C18 -15°; hydrogen bond N19-H···O24 2.07 Å; hydrogen bond O24-H···O4 2.00 Å | 0.0
- 2: C1-O2-C3-O4 2°; O2-C3-C5-C6 -37°; C7-C9-N10-O11 41°; N13-C14-C15-O16 115°; C14-C15-N17-C18 -28°; hydrogen bond N19-H···O4 2.10 Å | 15.5
- 3: C1-O2-C3-O4 1°; O2-C3-C5-C6 -23°; C7-C9-N10-O11 -152°; N13-C14-C15-O16 105°; C14-C15-N17-C18 166°; hydrogen bond N19-H···O16 1.82 Å; hydrogen bond O24-H···O11 2.26 Å; hydrogen bond O24-H···N13 2.25 Å | 21.8
- 4: C1-O2-C3-O4 1°; O2-C3-C5-C6 -27°; C7-C9-N10-O11 -134°; N13-C14-C15-O16 110°; C14-C15-N17-C18 166°; hydrogen bond N19-H···O16 1.82 Å | 23.9
- 5: C1-O2-C3-O4 -9°; O2-C3-C5-C6 146°; C7-C9-N10-O11 52°; N13-C14-C15-O16 112°; C14-C15-N17-C18 -18° | 25.2

COC(=O)c1cc(F)c2c(n1)CO[C@@H](CCO)C2

- 1: C1-O2-C3-O4 0°; O2-C3-C5-C6 179°; O13-C14-C15-C16 -60°; C14-C15-C16-O17 74°; C15-C16-O17-H30 -46°; hydrogen bond O17-H···O13 2.01 Å | 0.0
- 2: C1-O2-C3-O4 0°; O2-C3-C5-C6 177°; O13-C14-C15-C16 52°; C14-C15-C16-O17 -73°; C15-C16-O17-H30 49°; hydrogen bond O17-H···O13 2.00 Å | 4.2
- 3: C1-O2-C3-O4 0°; O2-C3-C5-C6 1°; O13-C14-C15-C16 -66°; C14-C15-C16-O17 -64°; C15-C16-O17-H30 177° | 8.5
- 4: C1-O2-C3-O4 0°; O2-C3-C5-C6 3°; O13-C14-C15-C16 51°; C14-C15-C16-O17 -73°; C15-C16-O17-H30 50°; hydrogen bond O17-H···O13 1.99 Å | 9.2

COC(=O)c1cc(F)cc(CN)c1

- 1: C1-O2-C3-O4 0°; O2-C3-C5-C6 1°; C9-C10-C11-N12 35°; C10-C11-N12-H21 69° | 0.0
- 2: C1-O2-C3-O4 0°; O2-C3-C5-C6 -180°; C9-C10-C11-N12 35°; C10-C11-N12-H21 69° | 0.7
- 3: C1-O2-C3-O4 0°; O2-C3-C5-C6 1°; C9-C10-C11-N12 90°; C10-C11-N12-H21 59° | 2.2
- 4: C1-O2-C3-O4 0°; O2-C3-C5-C6 -180°; C9-C10-C11-N12 89°; C10-C11-N12-H21 59° | 2.6
- 5: C1-O2-C3-O4 0°; O2-C3-C5-C6 1°; C9-C10-C11-N12 -148°; C10-C11-N12-H21 -173° | 3.1

COC(=O)c1cc(F)cc(O)c1CCOC(F)F

- 1: C1-O2-C3-O4 2°; O2-C3-C5-C6 24°; C9-C10-O11-H24 147°; C10-C12-C13-C14 88°; C12-C13-C14-O15 -67°; hydrogen bond O11-H···O15 1.92 Å | 0.0
- 2: C1-O2-C3-O4 2°; O2-C3-C5-C6 24°; C9-C10-O11-H24 168°; C10-C12-C13-C14 93°; C12-C13-C14-O15 -56° | 3.5
- 3: C1-O2-C3-O4 1°; O2-C3-C5-C6 27°; C9-C10-O11-H24 176°; C10-C12-C13-C14 84°; C12-C13-C14-O15 -166° | 6.2
- 4: C1-O2-C3-O4 1°; O2-C3-C5-C6 -39°; C9-C10-O11-H24 0°; C10-C12-C13-C14 86°; C12-C13-C14-O15 63° | 11.6
- 5: C1-O2-C3-O4 1°; O2-C3-C5-C6 28°; C9-C10-O11-H24 -1°; C10-C12-C13-C14 88°; C12-C13-C14-O15 178° | 13.8

COC(=O)c1cc(F)cc(O)c1[Si](C)(C)C

- 1: C1-O2-C3-O4 1°; O2-C3-C5-C6 40°; C9-C10-O11-H22 -1°; C10-C12-Si13-C14 92° | 0.0
- 2: C1-O2-C3-O4 2°; O2-C3-C5-C6 -132°; C9-C10-O11-H22 -2°; C10-C12-Si13-C14 -30° | 2.7

COC(=O)c1cc(F)ccc1CCOC#CN(C)C

- 1: C1-O2-C3-O4 1°; O2-C3-C5-C6 18°; C10-C11-C12-C13 92°; C11-C12-C13-O14 -61°; C12-C13-O14-C15 -65° | 0.0
- 2: C1-O2-C3-O4 0°; O2-C3-C5-C6 8°; C10-C11-C12-C13 98°; C11-C12-C13-O14 -62°; C12-C13-O14-C15 93° | 0.2
- 3: C1-O2-C3-O4 2°; O2-C3-C5-C6 -42°; C10-C11-C12-C13 84°; C11-C12-C13-O14 64°; C12-C13-O14-C15 75° | 2.0
- 4: C1-O2-C3-O4 -1°; O2-C3-C5-C6 -18°; C10-C11-C12-C13 -93°; C11-C12-C13-O14 67°; C12-C13-O14-C15 -177° | 4.0
- 5: C1-O2-C3-O4 -1°; O2-C3-C5-C6 -16°; C10-C11-C12-C13 -94°; C11-C12-C13-O14 66°; C12-C13-O14-C15 -178° | 4.0